Computed bond dissociation enthalpies (isolated molecules, 298.15 K, ±2 kJ/mol)

**CC(=O)NC(N)C(=O)NC[SiH3]**

bond	radicals formed	bond dissociation enthalpy (kJ/mol)
C-Si	[CH2]NC(=O)C(N)NC(C)=O + [SiH3]	319.5
C-N	CC(=O)N[CH]C(=O)NC[SiH3] + amino radical, [NH2]	326.1
C-H	CC(=O)N[C](N)C(=O)NC[SiH3] + hydrogen atom, [H]	347.3
C-N	CC([NH])=O + N[CH]C(=O)NC[SiH3]	359.5
C-C	CC(=O)N[CH]N + O=[C]NC[SiH3]	363.5
C-H	CC(=O)NC(N)C(=O)N[CH][SiH3] + hydrogen atom, [H]	368.7
C-C	methyl radical, [CH3] + NC(N[C]=O)C(=O)NC[SiH3]	373.6
Si-H	CC(=O)NC(N)C(=O)NC[SiH2] + hydrogen atom, [H]	387.9
C-N	CC(=O)NC(N)C([NH])=O + [CH2][SiH3]	397.4
C-N	acetyl radical, C[C]=O + [NH]C(N)C(=O)NC[SiH3]	411.6
C-H	[CH2]C(=O)NC(N)C(=O)NC[SiH3] + hydrogen atom, [H]	414.2
C-N	CC(=O)NC(N)[C]=O + [NH]C[SiH3]	421.4
N-H	CC(=O)NC([NH])C(=O)NC[SiH3] + hydrogen atom, [H]	432.9
N-H	CC(=O)NC(N)C(=O)[N]C[SiH3] + hydrogen atom, [H]	455.7
N-H	CC(=O)[N]C(N)C(=O)NC[SiH3] + hydrogen atom, [H]	461.5

**CC(=O)NC(N)C(=O)NCc1ccccc1**

bond	radicals formed	bond dissociation enthalpy (kJ/mol)
C-N	CC(=O)N[CH]C(=O)NCc1ccccc1 + amino radical, [NH2]	325.6
C-H	CC(=O)N[C](N)C(=O)NCc1ccccc1 + hydrogen atom, [H]	349.4
C-H	CC(=O)NC(N)C(=O)N[CH]c1ccccc1 + hydrogen atom, [H]	355.9
C-C	CC(=O)N[CH]N + O=[C]NCc1ccccc1	364.0
C-N	CC(=O)NC(N)C([NH])=O + benzyl radical, [CH2]c1ccccc1	370.0
C-C	methyl radical, [CH3] + NC(N[C]=O)C(=O)NCc1ccccc1	373.5
C-N	CC([NH])=O + N[CH]C(=O)NCc1ccccc1	376.1
C-C	[CH2]NC(=O)C(N)NC(C)=O + phenyl radical, [c]1ccccc1	401.6
C-H	[CH2]C(=O)NC(N)C(=O)NCc1ccccc1 + hydrogen atom, [H]	411.0
C-N	acetyl radical, C[C]=O + [NH]C(N)C(=O)NCc1ccccc1	412.3
N-H	CC(=O)NC([NH])C(=O)NCc1ccccc1 + hydrogen atom, [H]	433.0
C-N	CC(=O)NC(N)[C]=O + [NH]Cc1ccccc1	438.6
N-H	CC(=O)[N]C(N)C(=O)NCc1ccccc1 + hydrogen atom, [H]	459.0
N-H	CC(=O)NC(N)C(=O)[N]Cc1ccccc1 + hydrogen atom, [H]	466.6
C-H	CC(=O)NC(N)C(=O)NCc1c[c]ccc1 + hydrogen atom, [H]	470.8
C-H	CC(=O)NC(N)C(=O)NCc1cc[c]cc1 + hydrogen atom, [H]	472.1
C-H	CC(=O)NC(N)C(=O)NCc1[c]cccc1 + hydrogen atom, [H]	473.7